# Computed geometry (gas phase, Å, at the energy minimum)

23
C9H11NO2
H -1.3872 0.9624 3.2513
C -1.5100 -0.1409 1.4039
H -0.5796 1.9259 -3.2168
C 2.0827 0.9609 -1.3588
H 1.8728 2.2307 -3.0770
C -0.7227 0.4367 2.5669
H -2.0414 0.6452 0.8700
C -0.3764 -2.1283 0.6420
H 0.0286 1.1408 2.2104
C -0.6703 0.6199 -1.5217
C -0.0151 1.4340 -2.4377
H -1.7389 0.4673 -1.5847
C 0.0516 -0.0192 -0.5185
H -2.2339 -0.8709 1.7543
O 0.4701 -2.6334 -0.2856
H 3.1535 1.0907 -1.2927
H 1.9798 -0.3420 0.3517
C 1.4291 0.1581 -0.4322
H 0.5598 -3.5627 -0.0494
O -0.8456 -2.8032 1.5333
C 1.3627 1.6035 -2.3602
H -0.2245 -0.3610 3.1148
N -0.6450 -0.8146 0.4369

Structure: CCN(C(=O)O)c1ccccc1

16
C4H8FNO2
F -0.9492 -0.4353 1.9832
H -2.3635 -0.3969 0.5647
H -1.9680 2.4891 -0.7639
O -1.9222 1.6133 -0.3662
C -1.3450 -0.7443 0.6827
H 1.6412 -0.4070 1.4423
H 0.7083 -1.7987 -0.4308
C 1.8955 -0.1982 0.4057
H 2.0096 0.8765 0.2817
C 0.8193 -0.7195 -0.5315
H 1.0773 -0.5001 -1.5641
C -0.7220 1.1223 -0.7470
H -1.2775 -1.8254 0.5899
O 0.0458 1.7370 -1.4479
N -0.4985 -0.1401 -0.2759
H 2.8488 -0.6728 0.1771

Structure: CCN(CF)C(=O)O

13
C3H6FNO2
H 0.7636 1.4899 0.5034
H -0.9010 1.4991 1.1115
C -0.2840 1.5749 0.2195
N -0.5021 -0.8562 -0.2826
C -0.6541 0.5021 -0.7877
O 0.8208 -2.1645 1.0136
O 1.7327 -0.9603 -0.6624
H -1.6884 0.5899 -1.1108
H 1.7384 -2.4562 1.0653
F -1.3573 -1.0288 0.8137
H -0.4375 2.5585 -0.2205
H -0.0164 0.5435 -1.6670
C 0.7853 -1.2919 0.0040

Structure: CCN(F)C(=O)O